## Reaction enthalpies from bond strengths (calculated, gas phase, 298.15 K, bond dissociation enthalpies in kcal/mol, from a machine-learned potential, ±0.5 kcal/mol)

COCC(C)(C)C=O + hydrogen sulfide, S -> O=CS + COCC(C)C: ΔH 0.9 kcal/mol
  broken: C-C in COCC(C)(C)C=O 81.8, S-H in hydrogen sulfide, S 90.9
  formed: C-S in O=CS 73.9, C-H in COCC(C)C 97.9